Tautomers, computed (isolated molecules, 298.15 K, machine-learned potential, ±1.5 kJ/mol)

tautomer A: tautomer B; ΔH (A to B) (kJ/mol); ΔG (A to B) (kJ/mol)
CC(=O)C=C(O)CS: CC(=O)CC(=O)CS; 12; 9
CC(=O)CC(O)C=S: CC(=O)CC(=O)CS; -51; -52
C=C(O)CC(O)C=S: CC(=O)CC(=O)CS; -95; -101
CC(=O)CC(O)=CS: CC(=O)CC(=O)CS; -27; -30
OC1=C(C2CC2)CCC1: O=C1CCCC1C1CC1; -37; -38
OC1=CCCC1C1CC1: O=C1CCCC1C1CC1; -44; -46
C=CCCN(C)C(O)=CCN: C=CCCN(C)C(=O)CCN; -84; -87